Geometry and vibrations (computed, isolated molecules, Å, at the energy minimum):

**CC(=O)N/C=C/C=C/C=C\c1ccccc1, C14H15NO**

Vibrational wavenumbers, cm⁻¹: 16, 27, 30, 46, 61, 82, 130, 150, 170, 216, 224, 258, 302, 354, 372, 414, 441, 477, 495, 516, 546, 556, 618, 626, 648, 697, 713, 746, 785, 828, 842, 862, 886, 938, 951, 964, 982, 991, 1004, 1005, 1016, 1023, 1049, 1057, 1093, 1103, 1172, 1186, 1191, 1200, 1218, 1237, 1253, 1282, 1311, 1323, 1329, 1333, 1356, 1406, 1444, 1476, 1480, 1496, 1525, 1534, 1618, 1637, 1652, 1670, 1701, 1766, 3056, 3134, 3139, 3143, 3146, 3162, 3164, 3169, 3174, 3181, 3191, 3198, 3208, 3218, 3645
Zero-point energy: 670.1 kJ/mol
Entropy at 298.15 K (vibrations below 60 cm^-1 counted as 60): 538.2 J/(mol K)
Rotational constants (GHz): 1.500, 0.137, 0.128

31
CC(=O)N/C=C/C=C/C=C\c1ccccc1
C 1.51 -0.30 -1.96
H 1.95 0.26 -3.92
C -2.04 2.96 -3.93
C -0.32 -2.14 6.24
H -0.59 4.16 -4.98
H -1.38 0.02 -2.39
H -0.41 -0.18 1.71
C -0.77 3.26 -4.40
C 0.78 -0.22 -0.71
C -1.20 0.94 -2.93
H 2.39 -0.94 -1.95
H -2.87 3.63 -4.15
H 1.28 2.63 -4.49
O 1.39 -3.16 4.91
N 0.11 -1.59 3.91
H -3.25 1.55 -2.86
C 0.48 -2.37 4.98
H -1.28 -1.67 6.06
H -0.47 -3.10 6.73
C 0.10 1.24 -3.37
H 1.56 -2.36 2.65
H -0.66 -0.96 4.03
C 1.24 0.36 -3.10
H 0.27 -1.52 6.91
C 0.41 -0.89 1.63
C -2.26 1.80 -3.20
C 0.29 2.40 -4.13
C 0.75 -1.65 2.68
C 1.10 -0.97 0.36
H 1.91 -1.69 0.29
H -0.03 0.50 -0.64

**CC(=O)O/C=C/C=C/C=C\C1CCC1, C12H16O2**

Vibrational wavenumbers, cm⁻¹: 20, 32, 40, 55, 75, 94, 97, 145, 158, 206, 216, 270, 280, 349, 371, 383, 498, 513, 522, 597, 605, 658, 673, 762, 793, 796, 837, 883, 913, 927, 934, 939, 949, 981, 984, 1010, 1014, 1038, 1071, 1071, 1107, 1138, 1172, 1195, 1203, 1234, 1254, 1255, 1256, 1261, 1269, 1282, 1287, 1315, 1322, 1336, 1359, 1410, 1456, 1480, 1482, 1487, 1492, 1517, 1635, 1685, 1702, 1817, 3055, 3057, 3067, 3068, 3079, 3116, 3120, 3129, 3134, 3142, 3145, 3154, 3166, 3174, 3185, 3227
Zero-point energy: 665.0 kJ/mol
Entropy at 298.15 K (vibrations below 60 cm^-1 counted as 60): 526.5 J/(mol K)
Rotational constants (GHz): 2.505, 0.153, 0.148

30
CC(=O)O/C=C/C=C/C=C\C1CCC1
H -0.18 3.56 3.61
H 0.18 -2.03 -0.78
H -2.50 3.78 2.30
C 0.14 0.62 -0.21
O 1.21 -3.35 -2.71
C 0.18 2.05 -0.01
H 2.23 -5.78 -4.64
C 1.86 -3.88 -3.77
H -2.39 3.34 4.76
C 1.68 -5.37 -3.80
H -1.14 1.06 2.14
H -2.39 1.60 4.45
C -0.60 2.55 3.63
H 0.62 -5.60 -3.89
H 0.09 1.88 4.14
C 1.27 -1.98 -2.55
H -3.34 2.22 2.20
H -0.24 3.80 1.05
C 0.71 0.02 -1.28
H 0.68 2.63 -0.78
C 0.69 -1.41 -1.50
H 1.81 -1.45 -3.33
C -0.35 2.72 1.04
C -2.45 2.73 2.58
C -2.08 2.57 4.06
H -0.36 0.00 0.52
O 2.49 -3.23 -4.57
H 1.22 0.63 -2.02
C -1.07 2.14 2.20
H 2.03 -5.80 -2.87

**CC(=O)O/C=C/C=C\C=C\C1CCC1, C12H16O2**

Vibrational wavenumbers, cm⁻¹: 23, 34, 38, 65, 79, 102, 113, 136, 144, 178, 221, 262, 283, 368, 377, 379, 462, 505, 515, 597, 623, 648, 698, 770, 790, 802, 854, 862, 913, 919, 938, 942, 951, 979, 992, 1008, 1011, 1037, 1044, 1071, 1109, 1146, 1163, 1201, 1204, 1230, 1256, 1257, 1258, 1264, 1266, 1283, 1284, 1301, 1320, 1342, 1374, 1410, 1459, 1480, 1482, 1487, 1491, 1517, 1628, 1692, 1701, 1818, 3052, 3055, 3060, 3067, 3068, 3116, 3118, 3120, 3134, 3142, 3150, 3158, 3171, 3185, 3195, 3226
Zero-point energy: 665.0 kJ/mol
Entropy at 298.15 K (vibrations below 60 cm^-1 counted as 60): 526.3 J/(mol K)
Rotational constants (GHz): 2.020, 0.160, 0.152

30
CC(=O)O/C=C/C=C\C=C\C1CCC1
C -0.52 -0.21 -1.01
C 0.92 1.92 0.62
C 1.56 2.91 1.25
H 3.68 2.48 4.51
H 3.62 4.20 4.97
H 1.77 3.89 0.83
C -2.93 -3.01 -1.55
H -1.14 -2.68 -0.36
C 2.68 3.75 3.13
C -0.21 1.14 -1.45
C -1.15 -1.11 -1.79
O 2.01 2.72 2.54
H -2.85 -4.95 -2.72
H -0.09 -4.16 -2.06
H 0.77 0.99 1.15
C 0.43 2.08 -0.73
H -0.53 1.39 -2.45
H -3.40 -2.53 -2.40
H -0.23 -0.51 -0.01
O 2.91 4.79 2.58
H 2.17 3.17 5.10
C -1.47 -2.50 -1.38
H 0.60 3.05 -1.19
H -1.45 -0.82 -2.79
H -3.59 -2.95 -0.69
H -2.23 -5.03 -1.07
C -2.35 -4.39 -1.94
C 3.07 3.38 4.52
C -1.03 -3.67 -2.29
H -1.02 -3.35 -3.33

**CC(=O)O/C=C/C=C/C=C\CC#N, C10H11NO2**

Vibrational wavenumbers, cm⁻¹: 17, 26, 52, 57, 78, 92, 133, 146, 182, 234, 234, 299, 343, 354, 367, 447, 485, 523, 560, 596, 631, 662, 750, 839, 883, 920, 925, 938, 950, 982, 1003, 1013, 1016, 1071, 1125, 1160, 1182, 1229, 1252, 1255, 1284, 1316, 1317, 1340, 1344, 1411, 1445, 1473, 1480, 1487, 1638, 1693, 1703, 1822, 2297, 3058, 3068, 3124, 3143, 3147, 3155, 3166, 3178, 3186, 3187, 3224
Zero-point energy: 494.6 kJ/mol
Entropy at 298.15 K (vibrations below 60 cm^-1 counted as 60): 509.0 J/(mol K)
Rotational constants (GHz): 2.936, 0.181, 0.174

24
CC(=O)O/C=C/C=C/C=C\CC#N
O 2.69 -1.37 1.27
N -3.52 4.81 -2.22
C -2.44 0.49 -1.48
C -3.57 2.64 -0.75
C 0.73 -0.44 0.39
H 4.24 -2.17 3.25
C -3.54 3.86 -1.56
H 5.39 -3.00 2.16
O 3.43 -3.38 0.55
H -4.53 2.62 -0.22
H -1.21 1.38 0.11
H -2.79 2.71 0.01
H 5.13 -1.24 2.05
H 1.58 -2.32 -0.21
C 4.66 -2.20 2.24
H 0.87 0.40 1.05
C -0.40 -0.45 -0.51
C 3.56 -2.43 1.26
C 1.62 -1.44 0.41
C -3.42 1.40 -1.59
C -1.32 0.53 -0.56
H -4.19 1.25 -2.34
H -0.50 -1.30 -1.17
H -2.48 -0.36 -2.14